Reaction enthalpies from bond strengths, computed (gas phase, 298.15 K, bond dissociation enthalpies in kJ/mol, ±2 kJ/mol)

C=COCC(=C)C1CC1 + hydrogen, [H][H] -> isopropenylcyclopropane, C=C(C)C1CC1 + vinyl alcohol, C=CO: ΔH -76 kJ/mol
  broken: C-O in C=COCC(=C)C1CC1 220, H-H in hydrogen, [H][H] 435
  formed: C-H in isopropenylcyclopropane, C=C(C)C1CC1 373, O-H in vinyl alcohol, C=CO 358